Calculated vibrations (gas phase, harmonic):

O=C(O)CC#CCCF, C6H7FO2:

Harmonic vibrations (cm^-1): 8, 40, 45, 94, 149, 210, 324, 350, 364, 409, 518, 529, 648, 650, 794, 833, 885, 958, 1063, 1080, 1095, 1156, 1173, 1238, 1243, 1310, 1317, 1321, 1413, 1432, 1457, 1492, 1526, 1835, 2333, 3058, 3059, 3076, 3097, 3102, 3138, 3776
Zero-point energy: 76.6 kcal/mol
Entropy at 298.15 K (vibrations below 60 cm^-1 counted as 60): 417.4 J/(mol K)
Rotational constants (GHz): 4.702, 0.537, 0.487

O=C(O)CC#CC[SiH3], C5H8O2Si:

Harmonic vibrations (cm^-1): 17, 42, 44, 132, 132, 208, 314, 362, 383, 466, 509, 517, 588, 648, 648, 754, 824, 843, 882, 944, 958, 964, 966, 1152, 1161, 1175, 1218, 1240, 1315, 1412, 1450, 1455, 1835, 2247, 2271, 2277, 2322, 3044, 3056, 3092, 3094, 3779
Zero-point energy: 72.5 kcal/mol
Entropy at 298.15 K (vibrations below 60 cm^-1 counted as 60): 417.0 J/(mol K)
Rotational constants (GHz): 4.008, 0.666, 0.579